**Geometry (calculated, gas phase, Å, at the energy minimum)**

O=C(Nc1ccc([N+](=O)[O-])cc1)Nc1ccsc1, C11H9N3O3S:

Rotational constants (GHz): 0.952, 0.148, 0.132

27
C11H9N3O3S
O 2.476 0.770 -0.902
C 1.900 0.275 0.045
N 0.538 0.104 0.134
C -0.420 0.450 -0.818
C -1.726 -0.002 -0.589
C -2.747 0.307 -1.469
C -2.451 1.077 -2.584
N -3.522 1.409 -3.522
O -3.241 2.115 -4.480
O -4.637 0.961 -3.292
C -1.168 1.537 -2.830
C -0.143 1.226 -1.948
N 2.602 -0.175 1.145
C 2.101 -0.819 2.290
C 2.538 -2.110 2.708
C 1.922 -2.513 3.857
S 0.803 -1.351 4.422
C 1.164 -0.284 3.138
H 0.203 -0.408 0.933
H -1.938 -0.604 0.285
H -3.755 -0.037 -1.306
H -0.978 2.135 -3.707
H 0.861 1.569 -2.128
H 3.595 -0.184 0.985
H 3.264 -2.699 2.169
H 2.052 -3.441 4.387
H 0.709 0.690 3.080

O=C(Nc1ccc([N+](=O)[O-])s1)c1cccc2ccccc12, C15H10N2O3S:

Rotational constants (GHz): 0.836, 0.122, 0.110

31
C15H10N2O3S
O 1.564 -0.263 0.207
C 0.478 -0.063 -0.307
N -0.089 -0.999 -1.136
C 0.503 -2.210 -1.461
C -0.072 -3.161 -2.274
C 0.754 -4.293 -2.430
C 1.915 -4.147 -1.730
N 2.979 -5.100 -1.660
O 2.856 -6.142 -2.290
O 3.947 -4.801 -0.967
S 2.055 -2.666 -0.865
C -0.330 1.176 -0.124
C -0.941 1.743 -1.220
C -1.682 2.936 -1.103
C -1.809 3.539 0.119
C -1.202 2.982 1.271
C -1.348 3.602 2.537
C -0.767 3.058 3.652
C -0.015 1.869 3.545
C 0.150 1.247 2.334
C -0.439 1.788 1.162
H -1.027 -0.845 -1.463
H -1.041 -3.042 -2.733
H 0.524 -5.167 -3.016
H -0.821 1.291 -2.196
H -2.138 3.370 -1.981
H -2.376 4.455 0.223
H -1.929 4.512 2.605
H -0.883 3.536 4.614
H 0.441 1.445 4.428
H 0.745 0.351 2.260

O=C(Nc1ccc2[nH]cnc2c1)N[C@@H]1CCSC1, C12H14N4OS:

Rotational constants (GHz): 0.604, 0.250, 0.196

32
C12H14N4OS
O -0.122 -1.093 -3.284
C 0.074 -0.609 -2.181
N 0.620 0.656 -2.046
C 1.079 1.234 -0.836
C 2.463 1.420 -0.645
C 2.967 2.001 0.506
C 2.042 2.366 1.480
N 2.168 2.948 2.722
C 0.902 3.081 3.224
N -0.029 2.641 2.423
C 0.661 2.180 1.312
C 0.165 1.625 0.132
N -0.212 -1.264 -1.022
C -0.987 -2.489 -1.060
C -2.469 -2.216 -1.306
C -2.993 -1.504 -0.062
S -2.063 -2.187 1.360
C -0.930 -3.153 0.306
H 1.039 0.971 -2.905
H 3.139 1.092 -1.423
H 4.030 2.146 0.636
H 3.018 3.223 3.177
H 0.727 3.513 4.195
H -0.898 1.519 -0.031
H -0.157 -0.772 -0.146
H -0.570 -3.129 -1.836
H -2.985 -3.168 -1.439
H -2.609 -1.619 -2.206
H -4.056 -1.669 0.092
H -2.811 -0.432 -0.110
H -1.269 -4.184 0.238
H 0.069 -3.129 0.735